A distorted molecule: calculated positions (Å) and forces (kcal/mol/Å, ±0.2); atoms in the order of the SMILES, hydrogens last

COC/C=C/C=C\OC(C)=O:

Energy above the relaxed shape: 147.5 kcal/mol

atom	x (Å)	y (Å)	z (Å)	Fx (kcal/mol/Å)	Fy (kcal/mol/Å)	Fz (kcal/mol/Å)
C1	-0.775	0.319	3.572	-187.8	434.5	258.7
O2	0.333	1.377	3.629	-41.2	-58.1	63.6
C3	0.606	1.685	2.377	127.2	76.6	-16.2
C4	1.293	0.752	1.499	52.5	-21.8	29.0
C5	0.908	0.411	0.270	-69.7	23.7	18.3
C6	1.540	-0.625	-0.398	-10.7	-67.2	-104.5
C7	0.923	-1.189	-1.597	154.9	-3.8	124.1
O8	-0.163	-0.686	-2.039	-85.7	2.2	-95.3
C9	-0.593	-1.231	-3.395	68.7	-24.9	31.5
C10	-1.692	-0.494	-3.932	-17.8	-46.9	160.3
O11	0.013	-2.145	-3.885	-19.2	22.8	15.3
H12	-1.066	0.297	4.692	11.4	-18.7	-47.1
H13	-1.593	0.886	3.070	9.7	-27.3	-1.7
H14	-0.397	-0.318	3.209	185.9	-369.7	-199.3
H15	-0.089	2.212	1.937	-116.6	35.0	-65.3
H16	1.231	2.702	2.373	3.5	-43.9	15.8
H17	2.287	0.318	1.932	-42.7	14.8	-19.8
H18	-0.142	0.767	-0.109	51.1	-11.6	13.9
H19	2.497	-1.059	0.000	-27.6	9.4	-15.3
H20	1.572	-1.977	-2.036	-33.0	9.9	-10.3
H21	-1.742	0.447	-3.665	8.3	117.7	-0.5
H22	-2.226	-0.932	-4.583	-61.2	-54.4	-144.7
H23	-2.579	-0.740	-3.151	40.0	1.6	-10.6